## Calculated conformers (isolated molecules, atoms numbered as in the SMILES, hydrogens last, machine-learned potential, ±0.004 eV)

### CS[C@@H]1OCS[C@@H]2CC[C@H]2C[C@@H]1[Si](C)(C)C

conformer,shape,relative energy (eV)
1,C1-S2-C3-O4 -62°; C11-C12-Si13-C14 77°,0.000
2,C1-S2-C3-O4 45°; C11-C12-Si13-C14 78°,0.116

### CS[C@@H]1S[C@@]2(Br)C[C@@H](C(N)=O)[C@@H](O)C[C@]12O

conformer,shape,relative energy (eV)
1,C1-S2-C3-S4 -81°; C7-C8-C9-N10 132°; C8-C9-N10-H24 -176°; C8-C12-O13-H27 78°; C14-C15-O16-H30 172°; S4 on C5 equatorial; Br6 on C5 axial; C9 on C8 equatorial; O13 on C12 axial; O16 on C15 axial; C3 on C15 equatorial; hydrogen bond N10-H···O13 1.94 Å; hydrogen bond O13-H···O16 1.87 Å,0.000
2,C1-S2-C3-S4 -158°; C7-C8-C9-N10 131°; C8-C9-N10-H24 -176°; C8-C12-O13-H27 78°; C14-C15-O16-H30 172°; S4 on C5 equatorial; Br6 on C5 axial; C9 on C8 equatorial; O13 on C12 axial; O16 on C15 axial; C3 on C15 equatorial; hydrogen bond N10-H···O13 1.94 Å; hydrogen bond O13-H···O16 1.87 Å,0.028
3,C1-S2-C3-S4 -166°; C7-C8-C9-N10 176°; C8-C9-N10-H24 26°; C8-C12-O13-H27 -60°; C14-C15-O16-H30 24°; S4 on C5 equatorial; Br6 on C5 axial; C9 on C8 equatorial; O13 on C12 axial; O16 on C15 axial; C3 on C15 equatorial; hydrogen bond O16-H···O13 1.81 Å,0.153
4,C1-S2-C3-S4 -163°; C7-C8-C9-N10 -172°; C8-C9-N10-H24 23°; C8-C12-O13-H27 -57°; C14-C15-O16-H30 25°; S4 on C5 equatorial; Br6 on C5 axial; C9 on C8 equatorial; O13 on C12 axial; O16 on C15 axial; C3 on C15 equatorial; hydrogen bond O16-H···O13 1.80 Å,0.158

### CS[C@@H]1S[C@@]2(Br)C[C@@H](C(N)=O)[C@H](O)C[C@@]12O

conformer,shape,relative energy (eV)
1,C1-S2-C3-S4 -60°; C7-C8-C9-N10 179°; C8-C9-N10-H24 -9°; C8-C12-O13-H27 -74°; C14-C15-O16-H30 -165°; hydrogen bond N10-H···O13 2.19 Å; hydrogen bond O13-H···O16 2.15 Å,0.000
2,C1-S2-C3-S4 -7°; C7-C8-C9-N10 178°; C8-C9-N10-H24 -176°; C8-C12-O13-H27 -74°; C14-C15-O16-H30 169°; hydrogen bond N10-H···O13 2.18 Å; hydrogen bond O13-H···O16 2.14 Å,0.027
3,C1-S2-C3-S4 -171°; C7-C8-C9-N10 175°; C8-C9-N10-H24 177°; C8-C12-O13-H27 177°; C14-C15-O16-H30 177°; hydrogen bond N10-H···O13 2.18 Å,0.089
4,C1-S2-C3-S4 178°; C7-C8-C9-N10 -71°; C8-C9-N10-H24 -177°; C8-C12-O13-H27 65°; C14-C15-O16-H30 158°; hydrogen bond O13-H···O11 2.11 Å,0.144

### CS[C@@H]1S[C@]2(Br)C[C@@H](C(N)=O)[C@@H](O)C[C@@]12O

conformer,shape,relative energy (eV)
1,C1-S2-C3-S4 -81°; C7-C8-C9-N10 141°; C8-C9-N10-H24 171°; C8-C12-O13-H27 -164°; C14-C15-O16-H30 -179°; S4 on C5 equatorial; Br6 on C5 axial; C9 on C8 axial; O13 on C12 equatorial; O16 on C15 axial; C3 on C15 equatorial; hydrogen bond N10-H···O13 1.91 Å,0.000
2,C1-S2-C3-S4 -82°; C7-C8-C9-N10 141°; C8-C9-N10-H24 8°; C8-C12-O13-H27 -72°; C14-C15-O16-H30 -179°; S4 on C5 equatorial; Br6 on C5 axial; C9 on C8 axial; O13 on C12 equatorial; O16 on C15 axial; C3 on C15 equatorial; hydrogen bond N10-H···O13 1.93 Å,0.004
3,C1-S2-C3-S4 -85°; C7-C8-C9-N10 132°; C8-C9-N10-H24 -22°; C8-C12-O13-H27 71°; C14-C15-O16-H30 -178°; hydrogen bond N10-H···O13 1.97 Å,0.016
4,C1-S2-C3-S4 177°; C7-C8-C9-N10 141°; C8-C9-N10-H24 175°; C8-C12-O13-H27 -72°; C14-C15-O16-H30 163°; S4 on C5 equatorial; Br6 on C5 axial; C9 on C8 axial; O13 on C12 equatorial; O16 on C15 axial; C3 on C15 equatorial; hydrogen bond N10-H···O13 1.94 Å,0.061